Geometry, calculated (gas phase, Å, at the energy minimum)

16
C5H5ClN4O
H -1.0111 -1.9203 2.7254
O -2.4349 0.0492 2.2140
N 0.8010 -0.3603 -0.3950
N -1.1343 0.6097 0.4936
H 0.8008 2.3611 -2.9548
N -0.1793 1.5964 -1.3223
C 1.7114 -0.2477 -1.3478
C -0.5887 -1.4207 1.8606
C -0.1293 0.5950 -0.4284
N 1.7864 0.6773 -2.2895
H -1.7846 1.3737 0.3832
C 0.7976 1.5748 -2.2122
H 0.4358 -1.1134 2.0539
Cl 2.9377 -1.4489 -1.3545
C -1.4532 -0.2344 1.5680
H -0.5553 -2.0917 1.0058
SMILES: CC(=O)Nc1ncnc(Cl)n1

24
C10H13N
N 0.5366 0.0117 0.0110
C 3.2994 -0.6379 0.2473
H -0.5387 -2.3373 -0.7160
C -1.6061 -1.2811 1.5957
C -1.1784 1.6114 -0.4567
H 3.5915 1.3767 -0.2620
H -0.6074 -1.6869 1.7507
H 1.8899 2.9982 -0.7336
C -1.5403 -1.9254 -0.8306
C 1.1150 2.2639 -0.5639
C 1.4589 0.9579 -0.2127
C -0.2267 2.5931 -0.6873
H 4.3539 -0.8539 0.3307
H -2.2660 -2.7182 -0.6494
C 2.8748 0.5855 -0.0779
C -0.7534 0.3279 -0.1073
H -2.2344 1.8248 -0.5438
H -0.5242 3.5964 -0.9581
H 2.5910 -1.4322 0.4312
C -1.7420 -0.7811 0.1596
H -1.6522 -1.5845 -1.8595
H -1.7608 -0.4752 2.3128
H -2.3360 -2.0652 1.7966
H -2.7444 -0.3685 0.0233
SMILES: C=Cc1cccc(C(C)C)n1